Calculated positions (pm) and forces (nN, ±0.014), distorted molecules. Atoms in the order of the SMILES, hydrogens last

C=Cc1ccc(F)o1

Energy above the relaxed shape: 131 zJ

Positions:
C1 -161.8 -91.7 -163.4
C2 -102.8 -111.1 -45.4
C3 -6.7 -16.2 16.4
C4 59.0 -30.4 131.6
C5 143.5 93.5 134.5
C6 124.9 145.7 13.1
F7 173.2 262.2 -47.4
O8 29.7 91.3 -63.0
H9 -140.2 -17.1 -229.7
H10 -232.3 -165.1 -202.1
H11 -137.8 -196.5 12.6
H12 42.8 -87.4 211.8
H13 214.9 128.6 214.6

Forces:
C1 -1.129 -3.566 1.093
C2 -0.234 1.331 0.729
C3 -3.855 -4.343 -3.525
C4 2.953 8.218 -3.052
C5 1.810 -1.507 2.190
C6 1.253 6.219 -2.683
F7 -1.012 -3.551 2.346
O8 0.875 -1.938 2.376
H9 1.127 3.302 -2.037
H10 0.170 0.139 0.500
H11 0.779 0.470 0.222
H12 -1.015 -3.945 3.944
H13 -1.725 -0.828 -2.102

CO/C=C\OCC(F)F

Energy above the relaxed shape: 444 zJ

Positions:
C1 -247.8 33.7 -46.7
O2 -107.7 3.0 -66.6
C3 -19.4 72.3 -123.2
C4 116.9 65.4 -126.5
O5 193.0 -12.5 -37.7
C6 138.7 -93.0 52.1
C7 85.6 -28.6 170.1
F8 31.7 -122.2 264.4
F9 188.2 25.0 232.0
H10 -277.3 23.7 -173.8
H11 -253.2 130.3 -17.8
H12 -294.4 -36.8 2.3
H13 -70.7 128.7 -197.2
H14 174.2 123.3 -192.7
H15 58.6 -154.2 25.6
H16 221.5 -168.2 88.6
H17 23.9 50.6 143.1

Forces:
C1 6.018 1.781 -15.046
O2 -3.442 -8.143 8.618
C3 3.670 4.552 -5.458
C4 -3.393 -2.635 4.067
O5 2.091 4.041 -4.708
C6 1.821 -7.422 3.263
C7 1.123 -1.714 3.652
F8 0.355 2.264 -3.182
F9 2.499 2.033 2.671
H10 -0.515 1.030 5.895
H11 -1.257 4.644 1.914
H12 -3.085 -5.579 4.380
H13 0.870 2.326 -1.884
H14 0.833 0.790 -0.802
H15 -2.064 -1.894 -2.643
H16 -2.213 2.363 -0.990
H17 -3.307 1.560 0.254

C#CC/C=C\C(=O)O

Energy above the relaxed shape: 34 zJ

Positions:
C1 -107.6 322.8 111.4
C2 -67.5 225.1 53.5
C3 -19.0 105.2 -14.4
C4 -27.5 -17.0 73.3
C5 12.8 -140.3 40.5
C6 72.4 -173.2 -89.9
O7 91.8 -96.2 -180.9
O8 107.8 -305.0 -104.9
H9 -142.9 409.5 161.4
H10 -75.8 88.6 -105.9
H11 83.8 120.0 -47.5
H12 -70.4 -2.4 171.6
H13 2.3 -221.6 110.8
H14 142.7 -316.8 -185.7

Forces:
C1 -0.031 0.046 0.032
C2 0.014 -0.023 -0.006
C3 -0.013 0.022 0.049
C4 0.048 0.031 -0.110
C5 0.153 -0.620 -0.065
C6 0.846 -0.989 -1.522
O7 -0.226 0.436 0.296
O8 -3.847 1.718 8.664
H9 0.010 -0.017 -0.013
H10 -0.010 -0.010 -0.035
H11 0.018 -0.014 -0.008
H12 0.009 -0.026 -0.007
H13 -0.001 0.015 -0.008
H14 3.030 -0.571 -7.268